# Heats of reaction, computed (gas phase, 298.15 K, machine-learned potential, ±1 kcal/mol)

| reaction | type | ΔH (kcal/mol) | Gibbs energy of reaction (kcal/mol) |
| --- | --- | --- | --- |
| COC(=O)c1ccc2cccc(N)c2c1 + ClCl ⇌ Nc1cccc2ccc(C(=O)OCCl)cc12 + Cl | chlorination of a saturated carbon | -27.0 | -26.5 |
| COC(=O)c1ccc2cccc(N)c2c1 + O[N+](=O)[O-] ⇌ COC(=O)c1cc([N+](=O)[O-])c2cccc(N)c2c1 + O | nitration of the aromatic ring with nitric acid | -26.2 | -24.8 |
| COC(=O)c1ccc2cccc(NC(C)=O)c2c1 + O ⇌ CC(=O)O + COC(=O)c1ccc2cccc(N)c2c1 | hydrolysis of the C(=O)-N bond | 0.6 | -0.8 |
| COC(=O)c1ccc2cccc(NC(C)=O)c2c1 + ClCl ⇌ COC(=O)c1ccc2cc(Cl)cc(NC(C)=O)c2c1 + Cl | chlorination of the aromatic ring | -29.3 | -28.7 |
| COC(=O)c1ccc2cccc(OC(C)=O)c2c1 + ClCl ⇌ COC(=O)c1ccc2cccc(OC(C)=O)c2c1Cl + Cl | chlorination of the aromatic ring | -18.6 | -17.9 |
| COC(=O)c1ccc2cccc(OC(C)=O)c2c1 + C ⇌ CC + COC(=O)c1ccc2cccc(OC=O)c2c1 | exchange of groups with methane | 10.5 | 10.2 |
| COC(=O)c1ccc2cccc(OC)c2c1 + ClCl ⇌ COc1cccc2ccc(C(=O)OCCl)cc12 + Cl | chlorination of a saturated carbon | -27.0 | -26.5 |
| COC(=O)c1ccc2cccc(OC)c2c1 + O[N+](=O)[O-] ⇌ COC(=O)c1ccc2cc([N+](=O)[O-])cc(OC)c2c1 + O | nitration of the aromatic ring with nitric acid | -30.8 | -29.2 |
| COC(=O)c1ccc2cccc(S(C)(=O)=O)c2c1 + O ⇌ CO + CS(=O)(=O)c1cccc2ccc(C(=O)O)cc12 | hydrolysis of the C(=O)-O bond | 5.2 | 3.9 |
| COC(=O)c1ccc2cccc(S(C)(=O)=O)c2c1 + ClCl ⇌ COC(=O)c1ccc2ccc(Cl)c(S(C)(=O)=O)c2c1 + Cl | chlorination of the aromatic ring | -20.5 | -19.8 |
| COC(=O)c1ccc2cccc(S)c2c1 + O[N+](=O)[O-] ⇌ COC(=O)c1ccc2cccc(S)c2c1[N+](=O)[O-] + O | nitration of the aromatic ring with nitric acid | -16.2 | -14.2 |
| COC(=O)c1ccc2cccc(S)c2c1 + C ⇌ COC=O + Cc1ccc2cccc(S)c2c1 | exchange of groups with methane | 9.9 | 7.4 |